Calculated reaction energies (gas phase, 298.15 K, from a machine-learned potential, ±0.03 eV):

reaction	reaction enthalpy (eV)	ΔG (eV)	log10 K
COC(=O)CCC(C)N + water, O = CC(N)CCC(=O)O + methanol, CO	0.239	0.213	-3.6
COC(=O)CCC(C)N + chlorine, ClCl = CC(N)CCC(=O)OCCl + hydrogen chloride, Cl	-1.133	-1.149	19.4
COC(=O)CCC(C)N + chlorine, ClCl = COC(=O)C(Cl)CC(C)N + hydrogen chloride, Cl	-1.148	-1.145	19.4
COC(=O)CCC(C)N + methane, C = ethane, CC + COC(=O)CCCN	0.259	0.212	-3.6
COC(=O)CCC(C)N + methane, C = CCC(C)N + methyl acetate, COC(C)=O	0.162	0.018	-0.3
CC(CCN)ON=O + water, O = CC(O)CCN + O=NO	0.136	0.126	-2.1
CC(CCN)ON=O + methane, C = CCC(C)ON=O + methylamine, CN	0.211	0.124	-2.1
CC(CCN)ON=O + chlorine, ClCl = NCCC(CCl)ON=O + hydrogen chloride, Cl	-1.179	-1.156	19.5
CC(CCN)ON=O + chlorine, ClCl = CC(ON=O)C(Cl)CN + hydrogen chloride, Cl	-1.317	-1.272	21.5
CCc1cn[nH]n1 + nitric acid, O[N+](=O)[O-] = CCc1n[nH]nc1[N+](=O)[O-] + water, O	-1.072	-0.995	16.8
CCc1cn[nH]n1 + chlorine, ClCl = CC(Cl)c1cn[nH]n1 + hydrogen chloride, Cl	-1.262	-1.229	20.8
CCc1cn[nH]n1 + chlorine, ClCl = ClCCc1cn[nH]n1 + hydrogen chloride, Cl	-1.235	-1.204	20.3
CCc1cn[nH]n1 + chlorine, ClCl = CCc1n[nH]nc1Cl + hydrogen chloride, Cl	-1.172	-1.147	19.4
CCc1cn[nH]n1 + methane, C = ethane, CC + Cc1cn[nH]n1	0.106	0.056	-0.9
C#CCC(C=C)OC#N + 1,3-butadiene, C=CC=C = C#CCC(OC#N)C1CC=CCC1	-1.783	-1.118	18.9
C#CCC(C=C)OC#N + methane, C = C#CCC(C)OC#N + ethylene, C=C	0.125	0.103	-1.7
C#CCC(C=C)OC#N + hydrogen bromide, Br = C#CCC(CCBr)OC#N	-0.792	-0.297	5.0
C#CCC(C=C)OC#N + hydrogen chloride, Cl = C#CCC(OC#N)C(C)Cl	-0.723	-0.233	3.9
C#CCC(C=C)OC#N + chlorine, ClCl = C#CC(Cl)C(C=C)OC#N + hydrogen chloride, Cl	-1.027	-0.997	16.8
C#CCC(C=C)OC#N + water, O = C#CCC(OC#N)C(C)O	-0.589	-0.072	1.2
C#CCC(C=C)OC#N + hydrogen chloride, Cl = C#CCC(CCCl)OC#N	-0.711	-0.224	3.8
C#CCC(C=C)OC#N + hydrogen, [H][H] = C#CCC(CC)OC#N	-1.409	-1.019	17.2
ClN1CCNCC1 + chlorine, ClCl = ClC1CNCCN1Cl + hydrogen chloride, Cl	-1.234	-1.201	20.3
ClN1CCNCC1 + chlorine, ClCl = ClC1CN(Cl)CCN1 + hydrogen chloride, Cl	-1.475	-1.451	24.5
CCC(Cl)P(C)C + methane, C = ethane, CC + CC(Cl)P(C)C	0.126	0.091	-1.5
CCC(Cl)P(C)C + methane, C = propane, CCC + CP(C)CCl	0.215	0.140	-2.4
CCC(Cl)P(C)C + chlorine, ClCl = CP(C)C(Cl)CCCl + hydrogen chloride, Cl	-1.256	-1.225	20.7
CCC(Cl)P(C)C + water, O = CCC(O)P(C)C + hydrogen chloride, Cl	0.338	0.352	-5.9
CCC(Cl)P(C)C = CC=CP(C)C + hydrogen chloride, Cl	0.600	0.114	-1.9
CCC(Cl)P(C)C + chlorine, ClCl = CC(Cl)C(Cl)P(C)C + hydrogen chloride, Cl	-1.254	-1.210	20.5
C#CCC1NC1C#CC + methane, C = propyne, C#CC + C#CCC1NC1C	0.200	0.204	-3.5
C#CCC1NC1C#CC + hydrogen, [H][H] = C=CCC1NC1C#CC	-1.761	-1.375	23.2
C#CCC1NC1C#CC + chlorine, ClCl = C#CC(Cl)C1NC1C#CC + hydrogen chloride, Cl	-1.134	-1.110	18.8
C#CCC1NC1C#CC + hydrogen, [H][H] = C#CCC1NC1C=CC	-1.681	-1.260	21.3
C#CCC1NC1C#CC + chlorine, ClCl = C#CCC1NC1C#CCCl + hydrogen chloride, Cl	-1.036	-0.996	16.8
COc1nscc1C#N + nitric acid, O[N+](=O)[O-] = COc1nsc([N+](=O)[O-])c1C#N + water, O	-0.807	-0.756	12.8
COc1nscc1C#N + chlorine, ClCl = N#Cc1csnc1OCCl + hydrogen chloride, Cl	-1.208	-1.180	19.9
COc1nscc1C#N + methane, C = hydrogen cyanide, C#N + COc1nscc1C	0.264	0.233	-3.9
COc1nscc1C#N + chlorine, ClCl = COc1nsc(Cl)c1C#N + hydrogen chloride, Cl	-1.060	-1.043	17.6
COc1nscc1C#N + water, O = COc1nscc1C(N)=O	-0.945	-0.450	7.6